Bond dissociation enthalpies, computed (isolated molecules, 298.15 K, from a machine-learned potential, ±2 kJ/mol):

[N-]=[N+]=NCCC1CC1

bond: radicals formed; bond dissociation enthalpy (kJ/mol)
C-H: [N-]=[N+]=NCCC1[CH]C1 + [H]; 457
C-H: [N-]=[N+]=NCC[C]1CC1 + [H]; 445
C-C: [CH2]CN=[N+]=[N-] + [CH]1CC1; 418
C-H: [N-]=[N+]=NC[CH]C1CC1 + [H]; 406
C-H: [N-]=[N+]=N[CH]CC1CC1 + [H]; 384
C-C: [CH2]N=[N+]=[N-] + [CH2]C1CC1; 332
C-N: [N]=[N+]=[N-] + [CH2]CC1CC1; 306

[N-]=[N+]=NCCCCO

O-H: [N-]=[N+]=NCCCC[O] + [H]; 442
C-H: [N-]=[N+]=NC[CH]CCO + [H]; 415
C-H: [N-]=[N+]=NCC[CH]CO + [H]; 412
C-H: [N-]=[N+]=NCCC[CH]O + [H]; 399
C-O: [CH2]CCCN=[N+]=[N-] + [OH]; 396
C-H: [N-]=[N+]=N[CH]CCCO + [H]; 382
C-C: [CH2]CN=[N+]=[N-] + [CH2]CO; 381
C-C: [CH2]CCN=[N+]=[N-] + [CH2]O; 365
C-C: [CH2]N=[N+]=[N-] + [CH2]CCO; 344
C-N: [N]=[N+]=[N-] + [CH2]CCCO; 307

[N-]=[N+]=NCCCc1ccccc1

C-H: [N-]=[N+]=NCCCc1cc[c]cc1 + [H]; 472
C-H: [N-]=[N+]=NCCCc1c[c]ccc1 + [H]; 471
C-H: [N-]=[N+]=NCCCc1[c]cccc1 + [H]; 470
C-C: [CH2]CCN=[N+]=[N-] + [c]1ccccc1; 435
C-H: [N-]=[N+]=NC[CH]Cc1ccccc1 + [H]; 419
C-H: [N-]=[N+]=N[CH]CCc1ccccc1 + [H]; 383
C-H: [N-]=[N+]=NCC[CH]c1ccccc1 + [H]; 374
C-C: [CH2]N=[N+]=[N-] + [CH2]Cc1ccccc1; 347
C-C: [CH2]CN=[N+]=[N-] + [CH2]c1ccccc1; 332
C-N: [N]=[N+]=[N-] + [CH2]CCc1ccccc1; 307

[N-]=[N+]=NCCOc1ccccc1

C-H: [N-]=[N+]=NCCOc1cc[c]cc1 + [H]; 476
C-H: [N-]=[N+]=NCCOc1[c]cccc1 + [H]; 471
C-H: [N-]=[N+]=NCCOc1c[c]ccc1 + [H]; 471
C-O: [N-]=[N+]=NCC[O] + [c]1ccccc1; 430
C-H: [N-]=[N+]=NC[CH]Oc1ccccc1 + [H]; 401
C-H: [N-]=[N+]=N[CH]COc1ccccc1 + [H]; 385
C-C: [CH2]N=[N+]=[N-] + [CH2]Oc1ccccc1; 335
C-N: [N]=[N+]=[N-] + [CH2]COc1ccccc1; 307
C-O: [CH2]CN=[N+]=[N-] + [O]c1ccccc1; 285

[N-]=[N+]=NCCS

C-H: [N-]=[N+]=NC[CH]S + [H]; 392
C-H: [N-]=[N+]=N[CH]CS + [H]; 377
S-H: [N-]=[N+]=NCC[S] + [H]; 367
C-S: [CH2]CN=[N+]=[N-] + [SH]; 317
C-C: [CH2]N=[N+]=[N-] + [CH2]S; 316
C-N: [N]=[N+]=[N-] + [CH2]CS; 299

[N-]=[N+]=NCCc1ccc(C(F)(F)F)cc1

C-F: [N-]=[N+]=NCCc1ccc([C](F)F)cc1 + [F]; 499
C-H: [N-]=[N+]=NCCc1c[c]c(C(F)(F)F)cc1 + [H]; 477
C-H: [N-]=[N+]=NCCc1[c]cc(C(F)(F)F)cc1 + [H]; 473
C-C: [N-]=[N+]=NCCc1cc[c]cc1 + F[C](F)F; 463
C-C: [CH2]CN=[N+]=[N-] + FC(F)(F)c1cc[c]cc1; 438
C-H: [N-]=[N+]=N[CH]Cc1ccc(C(F)(F)F)cc1 + [H]; 383
C-H: [N-]=[N+]=NC[CH]c1ccc(C(F)(F)F)cc1 + [H]; 375
C-N: [N]=[N+]=[N-] + [CH2]Cc1ccc(C(F)(F)F)cc1; 305
C-C: [CH2]N=[N+]=[N-] + [CH2]c1ccc(C(F)(F)F)cc1; 292